# Geometry and vibrations, calculated (isolated molecules, Å, at the energy minimum)

## CS(=O)(=O)[C@H](O)[C@@H](O)Cc1cccs1, C8H12O4S2

Frequencies (harmonic, cm-1): 26, 36, 50, 74, 121, 157, 177, 199, 234, 253, 284, 304, 325, 345, 380, 405, 494, 501, 517, 545, 579, 611, 639, 705, 712, 736, 762, 769, 787, 845, 870, 882, 919, 969, 972, 988, 1043, 1067, 1081, 1098, 1123, 1156, 1173, 1216, 1261, 1273, 1289, 1296, 1349, 1355, 1368, 1382, 1396, 1421, 1455, 1460, 1465, 1479, 1491, 1578, 3046, 3061, 3067, 3094, 3111, 3171, 3190, 3205, 3225, 3257, 3707, 3725
Zero-point energy: 126.2 kcal/mol
Entropy at 298.15 K (vibrations below 60 cm^-1 counted as 60): 503.4 J/(mol K)
Rotational constants (GHz): 0.987, 0.330, 0.310

26
C8H12O4S2
O 1.1891 -1.4737 1.2216
H -0.4958 -0.7426 0.3364
H -2.6138 1.0721 -3.6554
H -0.1025 -1.6780 3.5225
H 2.0546 1.0208 -1.7578
H 2.2300 1.2412 1.6352
O 0.8410 0.9353 3.1135
O -1.3681 1.2327 2.0166
H -0.5447 2.0790 -2.3801
H -1.7182 -1.4410 2.7749
H -2.4828 -1.5491 -3.7658
C 1.1425 0.6882 0.1282
C 1.4273 0.2533 -1.3053
C 0.3719 -0.3929 0.8966
C -1.7766 -0.8834 -3.3001
C -0.9092 -0.9780 3.3329
O 2.3998 0.8823 0.7535
H -1.2821 -0.5468 4.2591
H 2.0742 -1.1014 1.3444
H 0.5535 1.6094 0.1226
H 2.0115 -0.6670 -1.2790
S -0.3788 -1.5046 -2.5326
S -0.2823 0.3765 2.3977
C -0.6984 1.0223 -2.5438
C -1.8186 0.4796 -3.2307
C 0.1764 0.0657 -2.1052

## CN(C)C[C@](N)(O)c1cccs1, C8H14N2OS

Frequencies (harmonic, cm-1): 36, 62, 81, 148, 175, 202, 239, 258, 277, 312, 340, 350, 384, 428, 436, 482, 504, 564, 596, 636, 665, 696, 715, 768, 849, 867, 870, 886, 904, 919, 998, 1056, 1068, 1070, 1094, 1118, 1122, 1124, 1175, 1201, 1213, 1261, 1309, 1313, 1346, 1381, 1401, 1431, 1446, 1467, 1478, 1489, 1495, 1505, 1511, 1519, 1570, 1663, 2961, 2964, 3005, 3080, 3083, 3093, 3129, 3150, 3211, 3224, 3251, 3497, 3588, 3621
Zero-point energy: 137.7 kcal/mol
Entropy at 298.15 K (vibrations below 60 cm^-1 counted as 60): 459.3 J/(mol K)
Rotational constants (GHz): 1.286, 0.609, 0.540

26
C8H14N2OS
H 0.9263 -2.0592 -1.5041
H 1.2182 2.6712 0.4908
C 1.1839 -1.9389 -0.4626
C -1.1926 2.8455 -0.5050
H 3.2729 -2.2936 2.1416
H -1.8046 -2.6361 0.0934
H -1.3230 0.5726 1.5329
H -0.9732 3.0362 -1.5649
H -2.8110 -1.4582 -0.4292
H 1.2376 1.9753 -1.1433
O -1.5882 -0.3592 1.4521
C 2.4152 -2.3488 0.1163
H -2.2695 2.7476 -0.3844
H 1.4252 0.9311 0.2782
C 2.4701 -2.0812 1.4560
H -0.4015 0.2287 -1.6046
H -0.8573 3.7053 0.0725
C 0.9167 1.8114 -0.1047
H -2.0253 0.6279 -1.0285
H 3.2155 -2.8224 -0.4311
C -1.0312 -0.7734 0.2144
S 1.0308 -1.3461 2.0176
C 0.3370 -1.3689 0.4488
N -1.8474 -1.7701 -0.4279
N -0.5295 1.6471 -0.0125
C -0.9952 0.4562 -0.7119

## C=CCOC[C@H](Cn1nnc(C=C)n1)C(=O)COC(F)(F)F, C12H15F3N4O3

Frequencies (harmonic, cm-1): 12, 14, 22, 29, 43, 52, 56, 66, 81, 95, 108, 143, 165, 172, 186, 198, 232, 250, 284, 300, 337, 361, 362, 406, 439, 475, 500, 524, 552, 567, 603, 614, 626, 630, 666, 676, 686, 709, 770, 806, 831, 864, 882, 933, 945, 957, 978, 987, 1014, 1018, 1033, 1041, 1059, 1064, 1076, 1102, 1108, 1113, 1127, 1166, 1166, 1187, 1213, 1238, 1246, 1274, 1300, 1303, 1316, 1318, 1323, 1330, 1350, 1360, 1388, 1392, 1401, 1417, 1423, 1436, 1455, 1464, 1478, 1487, 1502, 1510, 1537, 1695, 1700, 1772, 2988, 3020, 3025, 3090, 3090, 3098, 3108, 3156, 3158, 3160, 3164, 3171, 3200, 3255, 3257
Zero-point energy: 175.9 kcal/mol
Entropy at 298.15 K (vibrations below 60 cm^-1 counted as 60): 656.7 J/(mol K)
Rotational constants (GHz): 0.339, 0.177, 0.162

37
C12H15F3N4O3
H 1.8806 2.5541 -4.7013
N 0.1828 0.3470 -2.7771
H 1.2813 0.3080 1.2390
H -1.8890 -1.1505 -1.9046
C 1.7770 1.6038 -4.1968
C -1.1363 -0.2327 -0.0973
C 0.8874 1.1400 1.8332
H 3.6567 0.8668 -4.7789
H 2.6283 -0.2676 -3.7363
H -1.7528 -2.7568 2.2164
C 2.7408 0.6827 -4.2383
H -1.2610 -1.1498 2.8087
H -0.5667 1.8567 -0.0796
C -1.8047 -0.1599 -1.4645
H -2.7933 0.2857 -1.4018
C -1.1015 1.1534 0.5664
F 1.7277 -3.2578 0.8358
H 1.2338 2.0697 1.3650
C 0.6663 0.9871 4.3218
C -1.9259 -1.1693 0.7931
O 0.1651 -2.0794 1.7403
H -2.1234 1.5136 0.6890
C 1.4165 1.0386 3.2245
H 2.4967 1.0042 3.3004
C 0.4322 -3.2119 1.0739
H -0.4111 1.0307 4.2648
O -0.5266 1.1174 1.8518
N -1.4361 1.8642 -2.7611
F 0.0852 -4.3032 1.7568
C -1.2279 -1.8372 1.9671
O -3.1149 -1.3369 0.6455
N -1.0296 0.6727 -2.3629
H 1.1220 0.9108 5.2975
H -0.1188 -0.6018 -0.2172
F -0.2184 -3.2727 -0.0997
C 0.5188 1.4232 -3.4885
N -0.4613 2.3571 -3.4850

## C[C@H](O)C#N, C3H5NO

Frequencies (harmonic, cm-1): 177, 218, 267, 315, 395, 555, 589, 811, 949, 1067, 1094, 1160, 1292, 1375, 1400, 1430, 1494, 1507, 2287, 3038, 3063, 3152, 3155, 3837
Zero-point energy: 49.5 kcal/mol
Entropy at 298.15 K (vibrations below 60 cm^-1 counted as 60): 310.1 J/(mol K)
Rotational constants (GHz): 8.884, 4.020, 2.996

10
C3H5NO
H 0.1016 1.4202 0.2399
H -1.1596 -0.2518 1.5517
H -0.3758 -1.5605 0.6512
N 2.1507 -0.2180 -1.4716
H -1.0437 0.9036 -1.7251
O -1.1674 0.3213 -0.9721
C 1.1950 0.0469 -0.8770
H 0.5878 -0.5165 1.7110
C -0.2556 -0.5471 1.0255
C -0.0330 0.4019 -0.1335

## Nc1ccc([C@H]2COC(=O)[C@H]2CCl)cc1, C11H12ClNO2

Frequencies (harmonic, cm-1): 37, 53, 64, 94, 150, 166, 184, 222, 261, 288, 302, 359, 393, 417, 440, 508, 530, 574, 588, 622, 648, 709, 712, 752, 774, 789, 833, 840, 842, 858, 937, 954, 966, 979, 1008, 1034, 1064, 1077, 1101, 1134, 1149, 1166, 1208, 1211, 1229, 1232, 1250, 1285, 1308, 1311, 1333, 1362, 1372, 1391, 1406, 1476, 1490, 1526, 1562, 1631, 1658, 1676, 1843, 3034, 3062, 3098, 3102, 3142, 3169, 3172, 3172, 3188, 3190, 3568, 3671
Zero-point energy: 135.7 kcal/mol
Entropy at 298.15 K (vibrations below 60 cm^-1 counted as 60): 483.8 J/(mol K)
Rotational constants (GHz): 0.729, 0.404, 0.313

27
C11H12ClNO2
C -1.8499 1.5635 -1.4583
H 0.7257 1.8966 -0.2866
H 0.3915 3.0780 -1.5705
C 0.6102 2.0369 -1.3573
H -0.4704 1.2377 -3.0110
N 1.4758 -1.2670 3.7671
C 0.0425 -0.6061 -0.1428
O -2.2275 2.6596 -1.1634
H 0.2034 -0.9034 -2.2437
C -1.9026 -0.7029 -1.7773
H -0.9465 -0.4056 3.1049
C 1.0158 -1.0102 2.4755
H 2.8472 -1.5873 1.5143
H -2.2527 -1.5126 -1.1443
H 2.0035 -1.2131 -0.7604
O -2.6532 0.4762 -1.4228
C 1.8317 -1.2427 1.3676
H 2.4753 -1.2139 3.8701
C -0.4305 -0.3512 -1.5525
C -0.4649 1.1428 -1.9203
C -0.7708 -0.3818 0.9706
Cl 2.1862 1.6544 -2.1085
H -2.1065 -0.9362 -2.8224
C 1.3482 -1.0396 0.0829
C -0.2946 -0.5808 2.2589
H 1.0052 -0.7446 4.4868
H -1.7921 -0.0468 0.8432

## Nc1ccc([C@H]2COC(=O)[C@@H]2CCl)cc1, C11H12ClNO2

Frequencies (harmonic, cm-1): 31, 38, 65, 89, 129, 164, 180, 224, 250, 283, 289, 374, 378, 417, 441, 511, 554, 561, 585, 621, 648, 661, 705, 726, 741, 800, 831, 836, 844, 882, 923, 953, 973, 993, 1033, 1050, 1066, 1079, 1102, 1141, 1148, 1170, 1197, 1202, 1235, 1251, 1267, 1310, 1312, 1325, 1335, 1357, 1376, 1380, 1420, 1476, 1477, 1530, 1562, 1632, 1658, 1676, 1852, 3018, 3059, 3072, 3096, 3140, 3162, 3163, 3169, 3182, 3185, 3570, 3673
Zero-point energy: 135.5 kcal/mol
Entropy at 298.15 K (vibrations below 60 cm^-1 counted as 60): 487.2 J/(mol K)
Rotational constants (GHz): 1.026, 0.299, 0.257

27
C11H12ClNO2
H 2.1523 1.0019 2.1163
C -1.4608 0.0945 0.8551
C -2.4022 -0.9250 0.9086
N -3.0069 -3.2457 0.5456
C -0.1510 -0.1455 0.4444
Cl -0.1260 3.6757 -1.0998
O 3.2559 2.7141 -1.5508
H 1.1932 -1.6822 -0.2460
H 2.5370 -0.2582 0.9261
C -0.7434 -2.4779 0.1368
C 1.3028 1.3391 -1.0497
C 0.3734 2.1636 -1.9089
H -2.6288 -4.1716 0.6532
C 2.6460 2.0062 -0.8061
C 2.1729 0.7615 1.0576
C 0.1877 -1.4513 0.0838
H -1.7518 1.0992 1.1349
C -2.0538 -2.2277 0.5522
H -0.4572 -3.4815 -0.1501
O 3.0983 1.6616 0.4223
H -3.4146 -0.7089 1.2243
H 0.8725 2.4552 -2.8278
H 0.3773 1.8802 0.7881
H -0.5353 1.6125 -2.1326
H 1.5140 0.4158 -1.6023
H -3.7838 -3.0920 1.1661
C 0.8322 0.9861 0.3589